Distorted molecules, calculated positions (Å), relaxed positions (Å), forces (kJ/mol/Å, ±0.9) and work on the way back, half of force times distance (kJ/mol). Atoms in the order of the SMILES, hydrogens last

**C#CC[C@@H]1CC[C@H]([N+](=O)[O-])C1**

Positions:
C1 -2.529 -2.912 -0.707
C2 -1.955 -1.881 -1.198
C3 -1.416 -0.605 -1.419
C4 -0.769 0.141 -0.280
C5 -0.221 1.523 -0.560
C6 0.671 1.784 0.671
C7 1.049 0.461 1.301
N8 2.552 0.185 0.841
O9 3.371 -0.056 1.845
O10 2.815 0.294 -0.177
C11 0.244 -0.639 0.488
H12 -2.980 -3.760 -0.496
H13 -2.027 0.016 -2.042
H14 -0.478 -0.821 -2.146
H15 -1.618 0.334 0.414
H16 -0.807 2.250 -0.856
H17 0.618 1.309 -1.420
H18 -0.035 2.153 1.521
H19 1.444 2.471 0.589
H20 1.130 0.295 2.349
H21 -0.220 -1.404 1.216
H22 0.976 -1.231 -0.228

Relaxed positions:
C1 -2.527 -2.888 -0.757
C2 -1.994 -1.862 -1.094
C3 -1.335 -0.606 -1.453
C4 -0.799 0.136 -0.232
C5 -0.101 1.450 -0.565
C6 0.645 1.773 0.727
C7 1.121 0.410 1.258
N8 2.574 0.217 0.931
O9 3.332 -0.049 1.850
O10 2.906 0.341 -0.239
C11 0.275 -0.651 0.530
H12 -2.999 -3.796 -0.472
H13 -2.042 0.029 -1.990
H14 -0.508 -0.814 -2.135
H15 -1.634 0.342 0.443
H16 -0.792 2.238 -0.859
H17 0.613 1.293 -1.376
H18 -0.047 2.190 1.459
H19 1.466 2.476 0.604
H20 1.081 0.334 2.338
H21 -0.139 -1.384 1.218
H22 0.905 -1.181 -0.186

Forces:
C1 417.7 761.5 -314.5
C2 -364.2 -561.6 332.9
C3 420.4 60.2 -302.8
C4 -296.6 48.1 121.3
C5 705.8 -495.1 -78.7
C6 -398.9 -16.4 287.7
C7 179.9 -212.7 -292.0
N8 -323.7 -133.4 1893.4
O9 -169.1 29.1 -207.1
O10 450.0 148.6 -1649.8
C11 131.7 -162.2 103.9
H12 -169.6 -337.7 84.8
H13 -64.4 39.1 -7.2
H14 -166.4 47.7 105.9
H15 29.0 -15.7 7.7
H16 -303.2 333.4 -119.2
H17 -194.1 77.5 135.9
H18 94.1 12.5 -136.8
H19 133.3 111.9 -32.8
H20 -36.8 40.3 66.7
H21 66.8 110.4 -129.7
H22 -141.9 114.6 130.4

Work:
C1 17.4
C2 19.1
C3 22.1
C4 7.2
C5 60.6
C6 13.3
C7 18.2
N8 79.5
O9 2.9
O10 75.1
C11 5.2
H12 8.7
H13 0.5
H14 3.2
H15 -0.2
H16 -4.1
H17 2.9
H18 3.9
H19 1.5
H20 1.3
H21 3.7
H22 10.6

Sum of the work: 352.8 kJ/mol. Energy above the relaxed shape: 334.8 kJ/mol

**CC(=O)ONC(=O)N[C@@H]1CO1**

Positions:
C1 1.057 -3.023 0.499
C2 0.558 -2.300 -0.804
O3 -0.083 -2.675 -1.695
O4 1.165 -0.987 -0.755
N5 0.861 -0.265 -1.714
C6 -0.119 0.843 -1.281
O7 -0.690 1.416 -2.292
N8 -0.106 1.204 -0.052
C9 -1.016 2.227 0.591
C10 -0.825 2.680 1.804
O11 -1.827 1.732 1.452
H12 1.900 -2.791 0.747
H13 0.569 -4.240 0.243
H14 0.518 -2.681 1.217
H15 0.452 -0.678 -2.390
H16 0.359 0.789 0.667
H17 -1.730 2.641 -0.424
H18 -0.144 2.396 2.434
H19 -1.319 3.663 1.956

Relaxed positions:
C1 0.989 -3.078 0.496
C2 0.666 -2.266 -0.717
O3 0.085 -2.632 -1.699
O4 1.143 -0.993 -0.574
N5 0.844 -0.162 -1.693
C6 -0.078 0.862 -1.388
O7 -0.701 1.388 -2.281
N8 -0.093 1.247 -0.082
C9 -1.027 2.201 0.375
C10 -0.954 2.719 1.732
O11 -1.960 1.761 1.355
H12 2.010 -2.893 0.818
H13 0.843 -4.127 0.267
H14 0.319 -2.788 1.304
H15 0.465 -0.758 -2.426
H16 0.399 0.682 0.589
H17 -1.435 2.788 -0.433
H18 -0.191 2.335 2.399
H19 -1.321 3.712 1.955

Forces:
C1 -916.9 -655.0 -879.1
C2 324.2 115.1 388.8
O3 -134.2 -47.4 -168.7
O4 151.2 -662.8 559.1
N5 -33.0 1089.8 151.1
C6 25.7 -3.0 -807.2
O7 128.3 -169.4 392.2
N8 -205.5 329.6 232.5
C9 -105.3 -204.9 -1445.3
C10 -366.7 602.5 274.3
O11 -260.6 -256.3 379.0
H12 972.0 138.5 181.4
H13 233.0 338.9 117.4
H14 -395.0 193.3 438.9
H15 -348.4 -373.2 -598.9
H16 193.5 -213.8 142.1
H17 276.0 -12.9 280.1
H18 373.7 -157.9 316.2
H19 88.2 -51.2 46.0

Work:
C1 50.5
C2 36.4
O3 -12.0
O4 50.9
N5 58.0
C6 43.7
O7 3.8
N8 2.3
C9 159.3
C10 25.5
O11 -4.8
H12 52.8
H13 52.5
H14 48.1
H15 23.4
H16 9.8
H17 38.5
H18 -9.5
H19 -1.4

Sum of the work: 627.9 kJ/mol. Energy above the relaxed shape: 608.7 kJ/mol

**C=C[C@@H](O)O/C=C/OC(C)=O**

Positions:
C1 1.820 -1.398 3.768
C2 0.769 -1.479 3.031
C3 0.555 -0.734 1.699
O4 1.811 -0.330 1.116
O5 -0.093 -1.566 0.761
C6 -0.640 -1.036 -0.322
C7 -0.351 0.156 -0.873
O8 -1.061 0.447 -2.036
C9 -0.876 1.826 -2.406
C10 -1.815 2.000 -3.629
O11 -0.249 2.698 -1.819
H12 2.661 -0.859 3.459
H13 1.971 -1.971 4.640
H14 -0.203 -2.094 3.162
H15 -0.089 0.134 1.813
H16 2.427 -1.093 1.056
H17 -1.317 -1.808 -0.868
H18 0.234 0.855 -0.482
H19 -1.356 1.356 -4.439
H20 -1.645 3.045 -4.027
H21 -2.799 1.732 -3.498

Relaxed positions:
C1 1.820 -1.424 3.705
C2 0.732 -1.481 2.941
C3 0.592 -0.739 1.645
O4 1.805 -0.313 1.109
O5 -0.101 -1.617 0.776
C6 -0.629 -1.068 -0.355
C7 -0.386 0.149 -0.835
O8 -1.065 0.507 -1.993
C9 -0.927 1.793 -2.401
C10 -1.697 2.021 -3.665
O11 -0.276 2.614 -1.815
H12 2.674 -0.826 3.421
H13 1.873 -1.969 4.635
H14 -0.131 -2.064 3.234
H15 -0.005 0.169 1.766
H16 2.380 -1.082 1.050
H17 -1.302 -1.746 -0.857
H18 0.300 0.879 -0.441
H19 -1.310 1.372 -4.449
H20 -1.604 3.059 -3.959
H21 -2.743 1.763 -3.509

Forces:
C1 122.4 -51.5 93.3
C2 -476.4 -78.8 -299.3
C3 205.7 -28.5 -67.5
O4 -33.9 -0.1 49.8
O5 20.1 -139.0 202.2
C6 -105.6 -52.5 -232.2
C7 -298.5 -372.9 -97.3
O8 143.2 279.1 26.3
C9 -173.5 -4.5 11.8
C10 468.6 139.6 -154.3
O11 -95.5 -241.2 -109.8
H12 90.4 97.0 -45.5
H13 -21.1 -47.5 89.0
H14 187.9 76.2 59.4
H15 38.1 43.5 11.3
H16 -98.5 57.8 24.1
H17 118.1 161.2 99.4
H18 234.2 268.8 129.4
H19 -67.0 40.5 83.9
H20 -64.1 -100.3 64.1
H21 -194.6 -46.9 61.8

Work:
C1 -2.3
C2 22.4
C3 5.7
O4 -0.1
O5 5.0
C6 4.1
C7 4.7
O8 8.7
C9 4.5
C10 31.9
O11 11.2
H12 3.1
H13 0.8
H14 10.0
H15 2.1
H16 2.6
H17 6.4
H18 13.6
H19 -1.6
H20 0.2
H21 -6.5

Sum of the work: 126.3 kJ/mol. Energy above the relaxed shape: 126.7 kJ/mol

**COc1ccc([C@@H]2C(=O)N[C@@H]2CC(C)=O)cc1**

Positions:
C1 -1.047 -2.255 3.868
O2 -1.423 -1.075 3.276
C3 -0.668 -0.557 2.411
C4 -1.059 0.711 1.804
C5 -0.380 1.326 0.777
C6 0.813 0.898 0.378
C7 1.665 1.554 -0.903
C8 1.319 2.940 -0.973
O9 1.621 4.055 -0.493
N10 0.994 2.684 -2.368
C11 0.951 1.286 -2.274
C12 -0.261 0.616 -2.435
C13 -0.039 -0.980 -2.109
C14 -1.255 -1.604 -1.587
O15 1.024 -1.576 -2.347
C16 1.179 -0.468 0.718
C17 0.439 -1.061 1.796
H18 -0.076 -2.351 4.189
H19 -1.059 -3.172 2.999
H20 -1.764 -2.673 4.469
H21 -1.966 1.042 2.259
H22 -0.656 2.371 0.457
H23 2.618 1.249 -0.831
H24 0.721 3.231 -3.147
H25 1.865 0.838 -2.958
H26 -0.588 0.668 -3.577
H27 -1.079 0.952 -1.765
H28 -2.198 -1.672 -2.045
H29 -1.444 -1.291 -0.494
H30 -1.021 -2.730 -1.673
H31 2.234 -0.907 0.239
H32 0.814 -2.054 2.192

Relaxed positions:
C1 -1.014 -2.326 3.766
O2 -1.410 -1.057 3.283
C3 -0.643 -0.505 2.308
C4 -1.049 0.752 1.853
C5 -0.330 1.398 0.862
C6 0.804 0.809 0.294
C7 1.553 1.458 -0.827
C8 1.314 2.958 -1.092
O9 1.440 3.974 -0.462
N10 0.883 2.706 -2.365
C11 1.032 1.250 -2.293
C12 -0.263 0.480 -2.437
C13 -0.073 -0.997 -2.150
C14 -1.252 -1.719 -1.563
O15 0.979 -1.549 -2.385
C16 1.202 -0.438 0.766
C17 0.491 -1.102 1.764
H18 -0.020 -2.284 4.214
H19 -1.021 -3.072 2.970
H20 -1.741 -2.598 4.523
H21 -1.921 1.208 2.300
H22 -0.644 2.383 0.538
H23 2.618 1.245 -0.757
H24 0.669 3.330 -3.125
H25 1.793 0.853 -2.960
H26 -0.636 0.565 -3.463
H27 -1.029 0.895 -1.782
H28 -2.150 -1.518 -2.147
H29 -1.426 -1.333 -0.556
H30 -1.058 -2.786 -1.520
H31 2.074 -0.914 0.338
H32 0.832 -2.068 2.102

Forces:
C1 -37.5 -371.5 -484.6
O2 -251.6 -77.3 330.3
C3 184.6 476.4 -539.3
C4 -79.6 -206.2 167.0
C5 -190.4 329.1 127.8
C6 448.7 -389.2 -355.7
C7 -615.1 -359.8 458.3
C8 228.7 566.3 -406.2
O9 -137.0 -317.9 -10.1
N10 -94.8 222.8 150.4
C11 712.4 30.2 -84.6
C12 -281.7 -380.2 -143.3
C13 120.6 178.1 -200.1
C14 72.2 -362.7 256.3
O15 -228.7 133.0 66.1
C16 148.7 146.8 46.1
C17 299.7 -326.0 -34.7
H18 207.6 51.7 122.0
H19 11.7 217.0 161.2
H20 -160.9 5.8 191.2
H21 -52.2 86.2 -23.9
H22 -22.3 -119.3 37.7
H23 325.3 -62.6 20.2
H24 -40.4 82.7 -43.5
H25 -241.7 51.4 118.4
H26 34.4 -12.7 226.4
H27 41.7 -0.4 -55.9
H28 -101.4 135.8 -126.8
H29 47.7 -51.0 -146.9
H30 -5.9 129.7 98.6
H31 -311.0 84.9 153.9
H32 -31.6 109.3 -76.2

Work:
C1 37.3
O2 -1.2
C3 42.5
C4 -0.5
C5 12.5
C6 30.2
C7 69.1
C8 28.7
O9 25.1
N10 7.9
C11 29.1
C12 26.3
C13 0.5
C14 24.0
O15 5.7
C16 5.0
C17 15.0
H18 9.1
H19 8.7
H20 3.5
H21 5.5
H22 0.7
H23 0.9
H24 4.7
H25 9.0
H26 12.7
H27 1.5
H28 14.5
H29 6.1
H30 4.0
H31 32.2
H32 2.4

Sum of the work: 472.8 kJ/mol. Energy above the relaxed shape: 499.6 kJ/mol